Computed positions (pm), a relaxed molecule. Atoms in the order of the SMILES, hydrogens last

ClCSSCC1CC1

Bonds of each atom but hydrogen, with their lengths:
Cl1: C2 178.8
C2: Cl1 178.8, S3 179.1, H9 108.8, H10 108.5
S3: C2 179.1, S4 203.1
S4: S3 203.1, C5 182.5
C5: S4 182.5, C6 149.8, H11 108.8, H12 108.8
C6: C5 149.8, C7 150.4, C8 150.4, H13 108.2
C7: C6 150.4, C8 150.3, H14 108.0, H15 107.8
C8: C6 150.4, C7 150.3, H16 108.0, H17 107.9

17
ClCSSCC1CC1
Cl 197.0 -267.9 -13.4
C 176.9 -235.7 -188.1
S 10.3 -192.4 -237.7
S -7.5 -1.2 -171.5
C -77.7 -21.3 -4.2
C -112.9 115.1 46.8
C -3.2 201.4 102.9
C -105.7 141.1 194.8
H 202.7 -327.1 -241.1
H 245.4 -155.6 -213.7
H -3.3 -68.8 59.4
H -164.9 -86.0 -11.8
H -191.5 166.1 -7.3
H 96.2 159.1 104.2
H -7.4 307.6 84.6
H -74.6 59.3 258.1
H -179.9 206.5 237.8